Geometry and vibrations, computed (gas phase, Å, at the energy minimum):

C=CCC(=O)/N=C/C1CCC1, C9H13NO

24
C9H13NO
C -2.296 3.505 2.520
C -1.378 3.489 1.557
C -1.372 2.495 0.442
C -0.036 1.818 0.252
O 0.995 2.198 0.753
N -0.098 0.730 -0.654
C 0.519 -0.328 -0.301
C 0.606 -1.528 -1.162
C 0.236 -2.898 -0.537
C 1.422 -3.523 -1.301
C 2.023 -2.107 -1.423
H -2.274 4.245 3.305
H -3.095 2.775 2.547
H -0.579 4.218 1.555
H -1.598 2.974 -0.515
H -2.138 1.730 0.581
H 1.025 -0.379 0.670
H 0.069 -1.354 -2.093
H -0.765 -3.276 -0.727
H 0.419 -2.891 0.538
H 1.108 -3.904 -2.271
H 2.010 -4.282 -0.793
H 2.508 -1.823 -2.353
H 2.689 -1.885 -0.590

Vibrational wavenumbers, cm⁻¹: 26, 44, 69, 90, 91, 125, 182, 232, 284, 370, 375, 403, 510, 565, 614, 635, 722, 783, 810, 887, 912, 935, 938, 949, 953, 967, 991, 1000, 1020, 1060, 1090, 1129, 1167, 1210, 1212, 1240, 1254, 1261, 1264, 1272, 1287, 1320, 1340, 1356, 1410, 1446, 1471, 1483, 1492, 1517, 1697, 1700, 1764, 3030, 3031, 3059, 3063, 3074, 3085, 3100, 3124, 3129, 3141, 3144, 3182, 3239
Zero-point energy: 534.3 kJ/mol
Entropy at 298.15 K (vibrations below 60 cm^-1 counted as 60): 453.9 J/(mol K)
Rotational constants (GHz): 3.456, 0.390, 0.372

C[Si](C)(C)c1ccc(CCl)cc1, C10H15ClSi

27
C10H15ClSi
C -1.701 -1.691 1.918
Si -0.163 -0.646 1.757
C -0.266 0.828 2.900
C 1.349 -1.658 2.182
C -0.008 -0.036 -0.009
C 1.073 0.772 -0.387
C 1.213 1.236 -1.688
C 0.269 0.902 -2.658
C 0.408 1.408 -4.056
Cl -0.416 2.995 -4.259
C -0.812 0.102 -2.302
C -0.946 -0.359 -0.996
H -1.804 -2.056 2.941
H -1.665 -2.560 1.259
H -2.599 -1.121 1.677
H -1.128 1.451 2.659
H -0.356 0.512 3.940
H 0.626 1.451 2.818
H 2.259 -1.064 2.081
H 1.440 -2.520 1.521
H 1.301 -2.022 3.209
H 1.824 1.046 0.345
H 2.054 1.863 -1.955
H 1.446 1.573 -4.325
H -0.054 0.738 -4.774
H -1.552 -0.159 -3.048
H -1.795 -0.983 -0.748

Vibrational wavenumbers, cm⁻¹: 17, 31, 47, 108, 111, 156, 172, 178, 187, 189, 199, 231, 270, 331, 351, 383, 399, 518, 611, 646, 660, 676, 701, 703, 711, 743, 770, 779, 828, 847, 860, 865, 865, 875, 923, 973, 990, 1041, 1124, 1134, 1170, 1210, 1246, 1287, 1288, 1295, 1299, 1300, 1352, 1425, 1457, 1459, 1461, 1470, 1471, 1478, 1496, 1540, 1604, 1651, 3027, 3027, 3027, 3096, 3108, 3109, 3110, 3112, 3114, 3114, 3153, 3160, 3166, 3178, 3183
Zero-point energy: 579.3 kJ/mol
Entropy at 298.15 K (vibrations below 60 cm^-1 counted as 60): 507.8 J/(mol K)
Rotational constants (GHz): 1.727, 0.289, 0.282

CCC1=C[C@H](P(C)C)C1, C8H15P

24
C8H15P
C 2.811 2.147 -0.346
C 2.240 1.292 -1.476
C 1.120 0.433 -1.009
C -0.185 0.328 -1.304
C -0.460 -0.741 -0.268
P -1.549 -0.227 1.120
C -1.605 -1.819 2.038
C -3.174 -0.323 0.267
C 1.068 -0.638 0.063
H 3.635 2.764 -0.701
H 3.184 1.520 0.463
H 2.043 2.801 0.065
H 3.033 0.661 -1.885
H 1.887 1.928 -2.290
H -0.830 0.837 -2.009
H -0.769 -1.713 -0.664
H -0.621 -2.028 2.458
H -1.898 -2.648 1.392
H -2.313 -1.744 2.863
H -3.252 0.485 -0.460
H -3.312 -1.278 -0.245
H -3.975 -0.194 0.995
H 1.636 -1.544 -0.147
H 1.289 -0.299 1.078

Vibrational wavenumbers, cm⁻¹: 43, 58, 78, 145, 187, 192, 197, 208, 234, 278, 312, 352, 382, 492, 649, 668, 697, 728, 787, 821, 844, 870, 902, 920, 942, 962, 963, 1000, 1008, 1061, 1074, 1121, 1187, 1202, 1212, 1249, 1269, 1312, 1327, 1332, 1356, 1414, 1466, 1468, 1470, 1477, 1480, 1486, 1506, 1513, 1681, 3020, 3022, 3022, 3027, 3038, 3041, 3075, 3095, 3108, 3109, 3117, 3123, 3123, 3123, 3185
Zero-point energy: 549.1 kJ/mol
Entropy at 298.15 K (vibrations below 60 cm^-1 counted as 60): 443.7 J/(mol K)
Rotational constants (GHz): 2.948, 0.672, 0.632